**Conformers, computed (gas phase, atoms numbered as in the SMILES, hydrogens last, ±0.004 eV)**

C#C[C@@H]1N[C@H]1[C@@H]1CO1

conformer: shape; relative energy (eV)
- 1: N4-C5-C6-C7 -120°; 0.000
- 2: N4-C5-C6-C7 116°; 0.006
- 3: N4-C5-C6-C7 -113°; 0.083

C#C[C@@H]1N[C@H]1[C@H]1CO1

- 1: N4-C5-C6-C7 -44°; 0.000
- 2: N4-C5-C6-C7 55°; 0.169

C#C[C@@H]1N[C@H]1C=C

- 1: N4-C5-C6-C7 -150°; 0.000
- 2: N4-C5-C6-C7 -6°; 0.006
- 3: N4-C5-C6-C7 98°; 0.118

C#C[C@@H]1N[C@@H]1CF

- 1: N4-C5-C6-F7 -162°; 0.000
- 2: N4-C5-C6-F7 -164°; 0.008
- 3: N4-C5-C6-F7 -15°; 0.052
- 4: N4-C5-C6-F7 -35°; 0.179

C#C[C@@H]1N[C@H]1CF

- 1: N4-C5-C6-F7 156°; 0.000
- 2: N4-C5-C6-F7 39°; 0.047
- 3: N4-C5-C6-F7 -77°; 0.087
- 4: N4-C5-C6-F7 158°; 0.110

C#C[C@@H]1N[C@@H]1CN

conformer: shape | relative energy (eV)
- 1: N4-C5-C6-N7 -156°; C5-C6-N7-H14 -172° | 0.000
- 2: N4-C5-C6-N7 79°; C5-C6-N7-H14 -66° | 0.013
- 3: N4-C5-C6-N7 -151°; C5-C6-N7-H14 60° | 0.028
- 4: N4-C5-C6-N7 73°; C5-C6-N7-H14 61° | 0.032
- 5: N4-C5-C6-N7 -18°; C5-C6-N7-H14 66° | 0.058